Calculated proton affinities (gas phase, 298.15 K, from a machine-learned potential, ±0.02 eV)

COCC=NCCO

| ion formed | atom | proton affinity (eV) |
| --- | --- | --- |
| COCC=[NH+]CCO | N | 10.039 |

COCC=NCCl

| ion formed | atom | proton affinity (eV) |
| --- | --- | --- |
| COCC=[NH+]CCl | N | 9.590 |

COCC=NCS(C)=O

| ion formed | atom | proton affinity (eV) |
| --- | --- | --- |
| COCC=[NH+]CS(C)=O | N | 9.852 |
| COCC=NCS(C)=[OH+] | O | 9.496 |

COCCN=CC(C)=O

| ion formed | atom | proton affinity (eV) |
| --- | --- | --- |
| COCC[NH+]=CC(C)=O | N | 9.540 |
| COCCN=CC(C)=[OH+] | O | 8.869 |